Tautomers, computed (gas phase, 298.15 K, ±0.02 eV):

tautomer A            tautomer B            ΔH (A to B) (eV)  ΔG (A to B) (eV)
CSCOC(=O)C(N)OC(C)=O  C=C(O)OC(=N)C(O)OCSC  1.708             1.768
CSCOC(=O)C(N)OC(C)=O  C=C(O)OC(N)=C(O)OCSC  2.312             2.314
CSCOC(=O)C(N)OC(C)=O  CSCOC(O)=C(N)OC(C)=O  1.072             1.065
CSCOC(=O)C(N)OC(C)=O  C=C(O)OC(N)C(=O)OCSC  1.197             1.235
NC(=O)CB(O)O          N=C(O)CB(O)O          0.623             0.639
NC(=O)CB(O)O          NC(O)=CB(O)O          0.707             0.734